**Bond dissociation enthalpies (computed, gas phase, 298.15 K, some bonds left out, machine-learned potential, ±2 kJ/mol)**

CN(C)C(=O)CCC(=O)S(C)(=O)=O:

bond: radicals formed; bond dissociation enthalpy (kJ/mol)
C-N: methyl radical ([CH3]) + C[N]C(=O)CCC(=O)S(C)(=O)=O; 371.2
C-N: C[N]C + CS(=O)(=O)C(=O)CC[C]=O; 389.0
C-C: CN(C)[C]=O + [CH2]CC(=O)S(C)(=O)=O; 364.6
C-C: [CH2]C(=O)N(C)C + [CH2]C(=O)S(C)(=O)=O; 349.8
C-S: CN(C)C(=O)CC[C]=O + C[S](=O)=O; 253.9
C-S: CN(C)C(=O)CCC(=O)[S](=O)=O + methyl radical ([CH3]); 279.9
C-H: [CH2]N(C)C(=O)CCC(=O)S(C)(=O)=O + hydrogen atom ([H]); 388.8
C-H: CN(C)C(=O)[CH]CC(=O)S(C)(=O)=O + hydrogen atom ([H]); 397.9
C-H: CN(C)C(=O)C[CH]C(=O)S(C)(=O)=O + hydrogen atom ([H]); 392.3
C-H: [CH2]S(=O)(=O)C(=O)CCC(=O)N(C)C + hydrogen atom ([H]); 441.3

COC(=O)C(=O)CCC(=O)CCO:

C-O: methoxy radical (C[O]) + O=[C]C(=O)CCC(=O)CCO; 407.5
C-C: CO[C]=O + O=[C]CCC(=O)CCO; 339.5
C-C: COC(=O)[C]=O + [CH2]CC(=O)CCO; 362.9
C-C: [CH2]C(=O)C(=O)OC + [CH2]C(=O)CCO; 328.6
C-C: [CH2]CC(=O)C(=O)OC + O=[C]CCO; 361.0
C-C: COC(=O)C(=O)CC[C]=O + [CH2]CO; 367.0
C-C: [CH2]C(=O)CCC(=O)C(=O)OC + [CH2]O; 349.0
C-O: [CH2]CC(=O)CCC(=O)C(=O)OC + hydroxyl radical ([OH]); 401.7
C-H: [CH2]OC(=O)C(=O)CCC(=O)CCO + hydrogen atom ([H]); 416.4
C-H: COC(=O)C(=O)[CH]CC(=O)CCO + hydrogen atom ([H]); 387.0
C-H: COC(=O)C(=O)C[CH]C(=O)CCO + hydrogen atom ([H]); 392.3
C-H: COC(=O)C(=O)CCC(=O)[CH]CO + hydrogen atom ([H]); 394.6
C-H: COC(=O)C(=O)CCC(=O)C[CH]O + hydrogen atom ([H]); 395.3
O-H: COC(=O)C(=O)CCC(=O)CC[O] + hydrogen atom ([H]); 453.6